Bond strengths of C#CC1CC(=O)N(OC)C1 (computed, gas phase, 298.15 K, from a machine-learned potential, ±0.5 kcal/mol)

bond	radicals formed	bond dissociation enthalpy (kcal/mol)
C-C	[C]#C + CON1C[CH]CC1=O	122.8
N-O	C#CC1C[N]C(=O)C1 + C[O]	59.8
C-O	C#CC1CC(=O)N([O])C1 + [CH3]	57.8
C-H	[C]#CC1CC(=O)N(OC)C1 + [H]	133.7
C-H	C#C[C]1CC(=O)N(OC)C1 + [H]	87.1
C-H	C#CC1[CH]C(=O)N(OC)C1 + [H]	96.3
C-H	C#CC1CC(=O)N(O[CH2])C1 + [H]	98.9
C-H	C#CC1[CH]N(OC)C(=O)C1 + [H]	95.2